Computed proton affinities (isolated molecules, 298.15 K, ±1.8 kJ/mol)

N#CCSCCO:

ion formed,atom,proton affinity (kJ/mol)
N#CCSCC[OH2+],O,811.4
[NH+]#CCSCCO,N,809.6
N#CC[SH+]CCO,S,798.7

NC1C(=O)NC1CF:

ion formed,atom,proton affinity (kJ/mol)
[NH3+]C1C(=O)NC1CF,N,885.0
NC1C(=[OH+])NC1CF,O,870.1

C#CC=CC=CS:

ion formed,atom,proton affinity (kJ/mol)
C#CC=CC=C[SH2+],S,785.2

C=NC(=O)CC(C)(C)C:

ion formed,atom,proton affinity (kJ/mol)
C=[NH+]C(=O)CC(C)(C)C,N,884.0
C=NC(=[OH+])CC(C)(C)C,O,861.7

CCCN=CCF:

ion formed,atom,proton affinity (kJ/mol)
CCC[NH+]=CCF,N,928.5